# Enthalpies of isomers (calculated, isolated molecules, 298.15 K)

## C20H29NOS (±4 kJ/mol)

isomer: ΔH relative to the lowest isomer listed (kJ/mol)
O[C@H](c1ccccc1)[C@H]1CCCS[C@H]2[C@H]1CN[C@H]1CCCC[C@H]21: 0
CCS[C@H]1C[C@H]2CC[C@@H](/C=N/c3cccc(C)c3)C[C@H](O)[C@@H]2C1: 51
c1c2c(cn1C[C@]13CCCC[C@]14CCC[C@H]4CCS3)OCCC2: 59

## C13H19NO3S2 (±1.2 kJ/mol)

O=S(=O)(N[C@H]1CCCC[C@@H]2CCS[C@H]21)c1ccoc1: 0
O=S(=O)(N[C@H]1CCCC[C@H]2CCS[C@H]21)c1ccoc1: 0
O=S(=O)(N[C@H]1CCCC[C@@H]2CCS[C@@H]21)c1ccoc1: 1
O=S(=O)(N[C@H]1CCCC[C@H]2CCS[C@@H]21)c1ccoc1: 1

## C12H16F3NO3S (±1.3 kJ/mol)

COC(=O)[C@H]1[C@H](C(=O)N[C@@H]2CCCCS2)[C@@H]1C(F)(F)F: 0
COC(=O)[C@H]1[C@H](C(=O)N[C@H]2CCCCS2)[C@H]1C(F)(F)F: 0
COC(=O)[C@H]1[C@H](C(=O)N[C@@H]2CCCCS2)[C@H]1C(F)(F)F: 1
COC(=O)[C@H]1[C@H](C(=O)N[C@H]2CCCCS2)[C@@H]1C(F)(F)F: 3

## C11H12ClN7O3S2 (±1.4 kJ/mol)

C=C/C(=N\O)c1ncnc(N(C)CCCl)c1S(=O)(=O)c1nnsn1: 0
C=C/C(=N/O)c1ncnc(N(C)CCCl)c1S(=O)(=O)c1nnsn1: 5

## C5H7NO4 (±0.8 kJ/mol)

N#CC[C@H](O)[C@@H](O)C(=O)O: 0
N#CC[C@H](O)[C@H](O)C(=O)O: 5

## C8H12O3S (±0.9 kJ/mol)

C=C/C=C(/C(=O)COC)[S@](C)=O: 0
C=C/C=C(\C(=O)COC)[S@](C)=O: 4